Distorted molecules: computed positions (Å), displacements from the relaxed shape (Å), forces (kJ/mol/Å, ±0.9) and work on the way back, half of force times distance (kJ/mol); atoms in the order of the SMILES, hydrogens last

C/N=C(\C=O)COC(F)(F)F:

{"atoms": ["C", "N", "C", "C", "O", "C", "O", "C", "F", "F", "F", "H", "H", "H", "H", "H", "H"],
 "positions": [[0.314, -2.305, -1.842], [-0.439, -1.266, -1.163], [0.14, -0.317, -0.544], [1.622, -0.116, -0.383], [2.13, 1.093, -0.176], [-0.713, 0.75, 0.078], [-0.488, 0.671, 1.496], [-0.899, 1.741, 2.189], [-2.205, 1.984, 2.021], [-0.676, 1.516, 3.47], [-0.257, 2.859, 1.839], [0.067, -3.256, -1.373], [-0.049, -2.352, -2.866], [1.396, -2.18, -1.862], [2.271, -1.0, -0.434], [-1.757, 0.555, -0.148], [-0.409, 1.732, -0.282]],
 "displacements": [[0.0, 0.0, 0.0], [0.0, 0.0, 0.0], [0.0, 0.0, 0.0], [0.0, 0.0, 0.0], [0.046, 0.11, 0.018], [0.0, 0.0, 0.0], [0.0, 0.0, 0.0], [0.0, 0.0, 0.0], [0.0, 0.0, 0.0], [0.0, 0.0, 0.0], [0.0, 0.0, 0.0], [0.0, 0.0, 0.0], [0.0, 0.0, 0.0], [0.0, 0.0, 0.0], [0.0, 0.0, 0.0], [0.0, 0.0, 0.0], [0.0, 0.0, 0.0]],
 "forces": [[0.3, 1.7, -0.9], [7.2, -7.7, -1.1], [37.9, 42.3, 13.3], [187.8, 486.8, 78.9], [-236.5, -561.1, -95.9], [1.1, 3.4, 1.3], [-1.1, -1.1, -1.7], [2.0, 4.9, -0.6], [-0.2, -0.8, -0.3], [-0.2, -0.5, -0.4], [-1.9, -3.4, 1.2], [-0.7, -1.2, 1.3], [0.4, -0.1, -0.8], [-0.4, 0.5, 0.0], [5.5, 39.0, 5.0], [-1.9, -1.4, 0.8], [0.9, -1.5, -0.1]],
 "work": [[0.0], [0.0], [0.0], [0.0], [37.2], [0.0], [0.0], [0.0], [0.0], [0.0], [0.0], [0.0], [0.0], [0.0], [0.0], [0.0], [0.0]]}

Sum of the work: 37.2 kJ/mol. Energy above the relaxed shape: 42.5 kJ/mol

N#C/C=C/[C@@H](C=O)OC(F)(F)F:

{"atoms": ["N", "C", "C", "C", "C", "C", "O", "O", "C", "F", "F", "F", "H", "H", "H", "H"],
 "positions": [[-2.624, -1.316, -3.354], [-2.065, -0.853, -2.492], [-1.415, -0.251, -1.345], [-0.276, -0.859, -0.902], [0.575, -0.311, 0.193], [1.915, -0.01, -0.197], [2.679, -0.953, -0.44], [-0.102, 0.871, 0.75], [0.136, 1.168, 1.973], [-0.502, 0.261, 2.826], [-0.526, 2.321, 2.249], [1.38, 1.207, 2.334], [-1.809, 0.635, -0.943], [0.126, -1.73, -1.383], [0.419, -1.051, 1.076], [2.11, 1.002, -0.398]],
 "displacements": [[0.078, -0.017, 0.016], [0.051, 0.004, -0.018], [-0.005, 0.047, 0.019], [0.014, 0.0, 0.002], [0.08, 0.007, -0.053], [-0.014, 0.039, 0.018], [-0.007, -0.005, 0.021], [0.011, -0.019, 0.049], [0.062, 0.007, -0.034], [0.004, 0.003, 0.029], [-0.081, -0.02, -0.011], [0.007, 0.027, 0.003], [0.017, 0.047, -0.034], [-0.001, 0.014, -0.016], [-0.111, 0.009, 0.029], [-0.086, -0.011, -0.072]],
 "forces": [[-176.6, -155.2, -295.7], [167.0, 189.3, 351.7], [165.1, -211.9, -77.2], [-97.8, 148.2, -59.4], [-403.5, -114.3, 374.7], [254.0, -332.1, -118.1], [-83.2, 188.3, 44.5], [28.4, -30.7, -330.5], [-325.0, 13.5, 315.6], [96.8, 29.9, -57.2], [125.2, -39.4, -29.7], [95.6, 32.2, 13.9], [-36.4, 82.0, 46.8], [0.6, -25.9, -13.2], [113.2, 67.1, -146.6], [76.4, 158.7, -19.6]],
 "work": [[7.9], [-1.5], [6.1], [0.7], [26.5], [9.3], [-0.3], [7.6], [15.4], [0.6], [4.5], [-0.8], [-0.8], [0.1], [8.1], [3.5]]}

Sum of the work: 87.0 kJ/mol. Energy above the relaxed shape: 85.9 kJ/mol

COC(=O)CO/C=C\[C@@H]1CO1:

{"atoms": ["C", "O", "C", "O", "C", "O", "C", "C", "C", "C", "O", "H", "H", "H", "H", "H", "H", "H", "H", "H", "H"],
 "positions": [[-0.218, -2.291, 1.356], [0.157, -1.496, 0.191], [1.322, -1.753, -0.398], [2.084, -2.626, -0.073], [1.594, -0.825, -1.57], [0.742, 0.293, -1.63], [1.034, 1.244, -0.689], [0.087, 1.809, 0.056], [-1.322, 1.392, 0.019], [-2.391, 2.302, 0.437], [-1.954, 1.259, 1.308], [-0.256, -3.357, 1.011], [0.654, -2.254, 2.057], [-1.072, -1.931, 1.723], [1.445, -1.393, -2.486], [2.645, -0.53, -1.515], [2.081, 1.522, -0.621], [0.368, 2.596, 0.742], [-1.561, 0.596, -0.673], [-3.386, 2.175, 0.03], [-2.132, 3.302, 0.76]],
 "displacements": [[-0.075, 0.031, 0.032], [0.0, 0.0, 0.0], [0.0, 0.0, 0.0], [0.0, 0.0, 0.0], [0.0, 0.0, 0.0], [0.0, 0.0, 0.0], [0.0, 0.0, 0.0], [0.0, 0.0, 0.0], [0.0, 0.0, 0.0], [0.0, 0.0, 0.0], [0.0, 0.0, 0.0], [0.0, 0.0, 0.0], [0.0, 0.0, 0.0], [0.0, 0.0, 0.0], [0.0, 0.0, 0.0], [0.0, 0.0, 0.0], [0.0, 0.0, 0.0], [0.0, 0.0, 0.0], [0.0, 0.0, 0.0], [0.0, 0.0, 0.0], [0.0, 0.0, 0.0]],
 "forces": [[516.9, -242.6, -198.2], [-62.9, 25.9, 25.0], [-20.2, -19.4, 37.4], [6.0, -4.5, 0.6], [-2.5, 1.1, -0.7], [-0.1, 2.8, -1.0], [1.0, -0.7, -1.7], [-0.9, -0.2, -0.4], [0.3, 3.1, 0.9], [0.7, -2.4, -0.6], [-0.6, -0.2, -0.2], [-35.2, 87.5, 44.0], [-96.7, 10.7, -28.6], [-305.5, 140.6, 120.1], [0.3, 0.4, 0.6], [-0.3, -1.2, 1.3], [0.2, 0.3, 0.5], [-0.5, -1.0, -0.7], [0.1, -0.5, 0.7], [0.3, -0.3, 0.6], [0.1, 0.6, 0.1]],
 "work": [[26.3], [0.0], [0.0], [0.0], [0.0], [0.0], [0.0], [0.0], [0.0], [0.0], [0.0], [0.0], [0.0], [0.0], [0.0], [0.0], [0.0], [0.0], [0.0], [0.0], [0.0]]}

Sum of the work: 26.3 kJ/mol. Energy above the relaxed shape: 24.6 kJ/mol

C=C[C@@H](OC/C=C\F)c1ccc(C)cc1:

{"atoms": ["C", "C", "C", "O", "C", "C", "C", "F", "C", "C", "C", "C", "C", "C", "C", "H", "H", "H", "H", "H", "H", "H", "H", "H", "H", "H", "H", "H", "H", "H"],
 "positions": [[-1.1, 2.008, 2.966], [-0.348, 2.002, 1.829], [-0.73, 1.171, 0.61], [-0.836, 2.075, -0.471], [-1.39, 1.484, -1.661], [-2.869, 1.229, -1.483], [-3.424, 0.061, -1.538], [-2.67, -1.095, -1.693], [0.299, 0.131, 0.325], [0.051, -1.217, 0.65], [1.041, -2.171, 0.42], [2.315, -1.787, -0.159], [3.34, -2.834, -0.353], [2.528, -0.491, -0.458], [1.574, 0.487, -0.206], [-0.781, 2.546, 3.818], [-2.005, 1.408, 3.041], [0.531, 2.576, 1.72], [-1.686, 0.679, 0.796], [-1.204, 2.215, -2.455], [-0.807, 0.583, -1.904], [-3.504, 2.022, -1.35], [-4.453, -0.185, -1.474], [-0.924, -1.526, 1.039], [0.871, -3.227, 0.621], [2.931, -3.843, -0.477], [3.955, -2.632, -1.3], [4.041, -2.904, 0.494], [3.464, -0.157, -0.882], [1.77, 1.504, -0.456]],
 "displacements": [[-0.01, 0.021, 0.026], [0.032, 0.018, 0.014], [0.007, 0.001, -0.001], [0.021, -0.011, 0.002], [-0.006, -0.003, -0.012], [-0.018, 0.015, 0.033], [-0.019, 0.051, 0.006], [0.007, 0.012, 0.015], [-0.015, 0.013, -0.009], [-0.026, 0.004, 0.034], [-0.019, 0.008, 0.032], [0.014, 0.034, -0.026], [-0.034, 0.014, 0.004], [-0.001, -0.016, -0.033], [0.021, 0.003, -0.011], [0.005, -0.024, 0.022], [-0.011, 0.009, 0.009], [0.006, 0.001, -0.008], [0.011, 0.007, 0.008], [0.007, 0.003, -0.013], [0.037, 0.012, -0.011], [0.011, -0.031, 0.014], [0.006, 0.015, -0.027], [-0.037, -0.004, 0.032], [0.016, -0.007, 0.014], [-0.016, -0.002, 0.01], [-0.011, -0.02, -0.061], [-0.014, -0.014, -0.001], [-0.019, 0.02, -0.039], [0.031, -0.017, -0.017]],
 "forces": [[71.3, -62.0, -192.0], [-214.2, -95.1, 75.2], [13.5, 56.5, 49.9], [-31.6, 37.0, -56.6], [32.3, 14.2, 53.3], [242.5, -30.5, -62.6], [63.5, -269.0, -18.4], [-64.7, 106.1, 7.5], [140.8, -54.9, -5.3], [37.0, -0.7, -32.2], [111.2, 59.0, -68.7], [-223.7, -212.0, 134.4], [162.3, -55.8, -132.6], [30.9, 183.7, -25.7], [-169.5, -85.6, 55.3], [15.4, 49.5, 66.6], [21.4, 16.3, -4.2], [85.0, 54.1, 4.7], [-16.9, -1.7, 6.5], [-18.4, -7.7, 19.5], [-47.2, 5.3, 1.0], [-124.0, 187.0, 30.0], [-66.3, -4.8, 11.0], [32.3, 18.5, -9.9], [-2.2, 25.0, 3.6], [-16.4, 28.7, 3.3], [-70.7, -20.9, 132.8], [-17.4, 19.9, -27.6], [17.6, -16.7, -7.2], [6.3, 56.7, -11.9]],
 "work": [[3.5], [3.8], [-0.1], [0.6], [0.4], [3.4], [7.5], [-0.5], [1.4], [1.0], [1.9], [6.9], [3.4], [1.1], [2.2], [-0.2], [0.1], [-0.3], [0.1], [0.2], [0.8], [3.4], [0.4], [0.8], [0.1], [-0.1], [3.5], [0.0], [0.2], [0.3]]}

Sum of the work: 45.9 kJ/mol. Energy above the relaxed shape: 46.2 kJ/mol

COCc1cccc(/C=C/P(C)C)c1:

{"atoms": ["C", "O", "C", "C", "C", "C", "C", "C", "C", "C", "P", "C", "C", "C", "H", "H", "H", "H", "H", "H", "H", "H", "H", "H", "H", "H", "H", "H", "H", "H", "H"],
 "positions": [[-0.127, -2.763, 2.499], [-0.737, -3.095, 1.319], [-2.015, -2.492, 1.304], [-2.089, -1.032, 1.081], [-3.1, -0.213, 1.662], [-3.083, 1.193, 1.439], [-2.188, 1.791, 0.622], [-1.121, 0.896, 0.088], [-0.097, 1.719, -0.756], [1.032, 1.106, -1.295], [2.232, 2.076, -2.208], [3.682, 1.719, -1.251], [2.488, 0.894, -3.633], [-1.152, -0.439, 0.297], [-0.65, -3.166, 3.405], [0.932, -3.267, 2.481], [0.031, -1.64, 2.634], [-2.627, -2.82, 2.208], [-2.561, -2.964, 0.394], [-3.783, -0.694, 2.248], [-3.87, 1.714, 1.81], [-2.148, 2.803, 0.408], [-0.252, 2.705, -0.97], [1.248, 0.096, -1.007], [4.679, 2.069, -1.812], [3.894, 0.668, -1.074], [3.764, 2.219, -0.223], [2.75, -0.172, -3.232], [1.597, 0.838, -4.265], [3.375, 1.334, -4.177], [-0.351, -1.063, -0.131]],
 "displacements": [[-0.047, -0.02, -0.002], [0.026, -0.021, 0.01], [0.042, 0.026, 0.037], [-0.022, -0.011, 0.013], [-0.026, 0.027, 0.029], [0.029, 0.065, 0.044], [-0.052, 0.067, 0.014], [-0.016, -0.065, 0.037], [-0.017, 0.08, -0.003], [-0.028, 0.001, -0.08], [-0.011, -0.004, -0.029], [-0.084, 0.001, -0.039], [-0.039, -0.011, -0.067], [-0.059, -0.022, 0.015], [-0.024, -0.052, 0.03], [0.04, -0.042, 0.025], [-0.024, 0.024, 0.032], [-0.017, -0.05, 0.028], [-0.003, 0.04, -0.035], [0.045, 0.011, -0.008], [0.027, -0.017, -0.02], [0.012, 0.012, -0.02], [0.026, 0.021, 0.001], [-0.053, 0.031, -0.005], [0.043, -0.004, -0.047], [0.013, 0.019, -0.053], [0.036, -0.028, 0.038], [-0.012, -0.075, -0.025], [-0.042, -0.022, -0.071], [0.019, 0.069, -0.001], [-0.033, -0.024, 0.014]],
 "forces": [[315.6, -1.3, 181.0], [-107.3, 55.0, -49.3], [-247.2, -229.2, -123.5], [-148.9, 109.9, 161.1], [314.3, 66.0, -202.2], [9.1, -261.2, -42.0], [278.3, -385.0, -58.7], [-67.3, 548.3, -101.5], [145.1, -572.5, 32.9], [-199.6, 178.3, 139.1], [-103.7, 3.2, -101.7], [390.1, 81.5, 88.7], [140.0, -72.8, 78.6], [213.6, -60.7, -105.0], [15.5, 32.4, -70.2], [-183.8, 98.4, 9.1], [-26.7, -126.2, -18.5], [77.8, 46.6, -81.2], [84.1, 47.4, 135.8], [-185.9, -74.7, 153.2], [-204.3, 158.4, 123.8], [-7.0, 166.0, -28.2], [-72.3, 232.5, -27.6], [9.4, -56.7, -9.0], [-211.2, -43.8, 92.0], [-31.7, -34.2, -0.7], [-50.5, -43.9, -146.4], [-36.8, 176.6, -77.2], [29.4, 12.2, 8.5], [-95.5, -76.5, 20.5], [-42.6, 25.7, 18.7]],
 "work": [[7.6], [2.2], [10.5], [-2.1], [6.1], [9.3], [20.5], [19.2], [24.2], [2.7], [-2.0], [18.1], [5.0], [6.4], [2.1], [5.6], [1.5], [3.0], [1.6], [5.2], [5.3], [-1.2], [-1.5], [1.1], [6.6], [0.5], [3.1], [5.4], [1.1], [3.6], [-0.5]]}

Sum of the work: 169.9 kJ/mol. Energy above the relaxed shape: 173.2 kJ/mol